**Deprotonation enthalpies, computed (gas phase, 298.15 K, ±2 kJ/mol)**

CC(=O)Nc1cc(Cl)cc(C(C)=O)c1:

ion formed: atom, deprotonation enthalpy (kJ/mol)
CC(=O)[N-]c1cc(Cl)cc(C(C)=O)c1: N, 1411
[CH2-]C(=O)c1cc(Cl)cc(NC(C)=O)c1: C, 1485
[CH2-]C(=O)Nc1cc(Cl)cc(C(C)=O)c1: C, 1496

CC(=O)OC1CCN(C)C(=O)C1:

[CH2-]C(=O)OC1CCN(C)C(=O)C1: C, 1523

CN(C)C1CC(C=O)CO1:

CN(C)C1C[C-](C=O)CO1: C, 1495

C#CC1COC(SC)C1:

[C-]#CC1COC(SC)C1: C, 1565